Calculated positions (Å), relaxed molecules. Atoms in no particular order

H1: at (-1.92, 2.93, -0.30)
H2: at (0.41, 2.85, 0.14)
C3: at (-1.18, -2.87, -0.53)
H4: at (-0.38, 1.82, 1.33)
H5: at (-0.35, -0.69, 1.02)
H6: at (1.07, 0.85, -1.17)
H7: at (-1.21, 1.95, -1.59)
H8: at (-0.39, -3.50, -0.15)
C9: at (-0.13, 1.90, 0.27)
H10: at (-2.10, 0.17, -0.65)
C11: at (0.34, -0.66, 0.16)
H12: at (2.88, 1.44, 0.24)
H13: at (1.92, 1.17, 1.72)
H14: at (-1.88, -2.60, 0.27)
O15: at (2.61, -0.53, 0.76)
C16: at (0.81, 0.77, -0.11)
C17: at (1.61, -1.41, 0.53)
C18: at (2.11, 0.82, 0.70)
O19: at (1.76, -2.59, 0.63)
O20: at (-2.35, 0.97, -0.17)
C21: at (-1.43, 1.98, -0.52)
S22: at (-0.48, -1.38, -1.27)
H23: at (-1.73, -3.38, -1.32)

SMILES: CS[C@H]1C(=O)OC[C@@H]1CCO

---

H1: at (0.97, -1.02, 2.50)
C2: at (-0.05, 0.03, -0.41)
H3: at (-1.39, 0.02, 2.62)
C4: at (-0.46, 0.55, 2.48)
H5: at (0.03, 0.89, -3.01)
H6: at (0.89, 1.93, 3.56)
C7: at (-0.35, -0.76, -1.67)
H8: at (-0.90, 0.67, -0.15)
C9: at (-0.15, 1.66, 3.39)
C10: at (0.85, -1.60, -2.09)
H11: at (1.69, -0.95, -2.33)
C12: at (0.64, -0.23, 1.83)
O13: at (0.23, -0.87, 0.65)
H14: at (1.16, -2.27, -1.29)
C15: at (-0.77, 0.19, -2.78)
H16: at (0.82, 0.69, -0.57)
O17: at (-0.62, 1.91, 2.06)
H18: at (-1.18, -1.43, -1.44)
H19: at (0.62, -2.19, -2.98)
H20: at (1.48, 0.45, 1.63)
H21: at (-1.01, -0.36, -3.69)
H22: at (-0.84, 1.92, 4.17)
H23: at (-1.65, 0.77, -2.49)

SMILES: CC(C)COC[C@H]1CO1

---

H1: at (-1.97, 2.59, -0.64)
O2: at (1.78, -1.33, -1.99)
C3: at (-0.68, 0.25, 0.24)
N4: at (1.75, 0.32, 0.29)
H5: at (0.52, -0.56, 1.80)
H6: at (-0.55, 0.64, -0.77)
S7: at (-1.05, 1.64, 1.33)
C8: at (-2.37, 2.33, 0.33)
H9: at (-1.54, -0.41, 0.27)
H10: at (-3.18, 1.61, 0.25)
H11: at (0.65, -2.98, -1.71)
H12: at (-0.15, -2.48, 0.52)
H13: at (1.64, 1.28, 0.60)
H14: at (1.60, -2.34, 0.48)
C15: at (0.68, -1.88, 0.13)
C16: at (0.65, -1.94, -1.39)
H17: at (2.59, -0.05, 0.72)
O18: at (0.10, 2.58, 1.24)
H19: at (1.93, -0.51, -1.49)
C20: at (0.58, -0.47, 0.71)
H21: at (-2.71, 3.23, 0.84)
H22: at (-0.28, -1.49, -1.77)

SMILES: C[S@](=O)C[C@H](N)CCO